## Reaction energies (calculated, gas phase, 298.15 K, ±0.04 eV)

| reaction | type | ΔH (eV) | ΔG (eV) | log10 K |
| --- | --- | --- | --- | --- |
| N#Cc1ccccc1-c1ccccc1 + ClCl → N#Cc1cc(Cl)ccc1-c1ccccc1 + Cl | chlorination of the aromatic ring | -1.223 | -1.202 | 20.3 |
| N#Cc1ccccc1-c1ccccc1 + O[N+](=O)[O-] → N#Cc1c(-c2ccccc2)cccc1[N+](=O)[O-] + O | nitration of the aromatic ring with nitric acid | -0.999 | -0.934 | 15.8 |